Conformers (computed, isolated molecules, atoms numbered as in the SMILES, hydrogens last, ±0.1 kcal/mol):

C#CC[C@H](O)COS(C)(=O)=O

conformer	shape	ΔE (kcal/mol)
1	C2-C3-C4-O5 -174°; C3-C4-O5-H16 -179°; C3-C4-C6-O7 -165°; C4-C6-O7-S8 -89°; C6-O7-S8-C9 -166°; hydrogen bond O5-H···O10 1.95 Å	0.00
2	C2-C3-C4-O5 -172°; C3-C4-O5-H16 -98°; C3-C4-C6-O7 48°; C4-C6-O7-S8 99°; C6-O7-S8-C9 82°; hydrogen bond O5-H···O11 1.93 Å	1.14
3	C2-C3-C4-O5 58°; C3-C4-O5-H16 -47°; C3-C4-C6-O7 -53°; C4-C6-O7-S8 -70°; C6-O7-S8-C9 -156°	1.24
4	C2-C3-C4-O5 65°; C3-C4-O5-H16 164°; C3-C4-C6-O7 172°; C4-C6-O7-S8 58°; C6-O7-S8-C9 160°; hydrogen bond O5-H···O11 2.18 Å	1.26
5	C2-C3-C4-O5 -71°; C3-C4-O5-H16 162°; C3-C4-C6-O7 169°; C4-C6-O7-S8 58°; C6-O7-S8-C9 161°; hydrogen bond O5-H···O10 2.16 Å	1.93

C#CC[C@H](O)Cc1ccccc1

conformer	shape	ΔE (kcal/mol)
1	C2-C3-C4-O5 61°; C3-C4-O5-H17 -56°; C3-C4-C6-C7 -60°; C4-C6-C7-C8 -77°	0.00
2	C2-C3-C4-O5 -174°; C3-C4-O5-H17 -176°; C3-C4-C6-C7 -180°; C4-C6-C7-C8 83°	0.05
3	C2-C3-C4-O5 -57°; C3-C4-O5-H17 52°; C3-C4-C6-C7 -64°; C4-C6-C7-C8 106°	0.19
4	C2-C3-C4-O5 -59°; C3-C4-O5-H17 51°; C3-C4-C6-C7 53°; C4-C6-C7-C8 -106°	0.70
5	C2-C3-C4-O5 -177°; C3-C4-O5-H17 59°; C3-C4-C6-C7 55°; C4-C6-C7-C8 -99°	1.65

C=CC[C@H](O)CBr

conformer	shape	ΔE (kcal/mol)
1	C1-C2-C3-C4 -120°; C2-C3-C4-O5 -171°; C3-C4-O5-H14 -176°; C3-C4-C6-Br7 -179°	0.00
2	C1-C2-C3-C4 -116°; C2-C3-C4-O5 -173°; C3-C4-O5-H14 -70°; C3-C4-C6-Br7 64°	0.09
3	C1-C2-C3-C4 122°; C2-C3-C4-O5 62°; C3-C4-O5-H14 -176°; C3-C4-C6-Br7 -178°	0.12
4	C1-C2-C3-C4 -120°; C2-C3-C4-O5 -62°; C3-C4-O5-H14 -178°; C3-C4-C6-Br7 -180°	0.17
5	C1-C2-C3-C4 -101°; C2-C3-C4-O5 63°; C3-C4-O5-H14 -43°; C3-C4-C6-Br7 -61°	0.52

C=CC[C@H](O)CCN

conformer	shape	ΔE (kcal/mol)
1	C1-C2-C3-C4 109°; C2-C3-C4-O5 -177°; C3-C4-O5-H15 -78°; C3-C4-C6-C7 56°; C4-C6-C7-N8 60°; hydrogen bond O5-H···N8 2.00 Å	0.00
2	C1-C2-C3-C4 -122°; C2-C3-C4-O5 -65°; C3-C4-O5-H15 169°; C3-C4-C6-C7 161°; C4-C6-C7-N8 43°; hydrogen bond O5-H···N8 2.24 Å	0.53
3	C1-C2-C3-C4 105°; C2-C3-C4-O5 -61°; C3-C4-O5-H15 46°; C3-C4-C6-C7 -178°; C4-C6-C7-N8 177°	1.00
4	C1-C2-C3-C4 -101°; C2-C3-C4-O5 63°; C3-C4-O5-H15 -53°; C3-C4-C6-C7 -174°; C4-C6-C7-N8 -75°; hydrogen bond N8-H···O5 2.23 Å	1.35
5	C1-C2-C3-C4 -103°; C2-C3-C4-O5 63°; C3-C4-O5-H15 -49°; C3-C4-C6-C7 -174°; C4-C6-C7-N8 -177°	1.95

C=CC[C@H](O)CCO

conformer	shape	ΔE (kcal/mol)
1	C1-C2-C3-C4 125°; C2-C3-C4-O5 63°; C3-C4-O5-H15 63°; C3-C4-C6-C7 -177°; C4-C6-C7-O8 -74°; hydrogen bond O8-H···O5 1.99 Å	0.00
2	C1-C2-C3-C4 -123°; C2-C3-C4-O5 -63°; C3-C4-O5-H15 -80°; C3-C4-C6-C7 52°; C4-C6-C7-O8 57°; hydrogen bond O5-H···O8 1.99 Å	0.32
3	C1-C2-C3-C4 -121°; C2-C3-C4-O5 -174°; C3-C4-O5-H15 174°; C3-C4-C6-C7 57°; C4-C6-C7-O8 64°; hydrogen bond O8-H···O5 2.03 Å	0.38
4	C1-C2-C3-C4 -107°; C2-C3-C4-O5 -58°; C3-C4-O5-H15 61°; C3-C4-C6-C7 172°; C4-C6-C7-O8 53°	1.02
5	C1-C2-C3-C4 120°; C2-C3-C4-O5 -68°; C3-C4-O5-H15 170°; C3-C4-C6-C7 58°; C4-C6-C7-O8 65°; hydrogen bond O8-H···O5 2.03 Å	1.19